# Calculated conformers (isolated molecules, atoms numbered as in the SMILES, hydrogens last, ±0.1 kcal/mol)

## CC(=O)O[C@@H](N[S@](C)=O)C(=O)O

| conformer | shape | relative energy (kcal/mol) |
| --- | --- | --- |
| 1 | C1-C2-O4-C5 -168°; C2-O4-C5-N6 -64°; O4-C5-N6-S7 -143°; C5-N6-S7-C8 69°; O4-C5-C10-O11 4°; hydrogen bond O12-H···O9 1.72 Å | 0.00 |
| 2 | C1-C2-O4-C5 -178°; C2-O4-C5-N6 98°; O4-C5-N6-S7 -142°; C5-N6-S7-C8 79°; O4-C5-C10-O11 -109° | 1.40 |
| 3 | C1-C2-O4-C5 -180°; C2-O4-C5-N6 65°; O4-C5-N6-S7 64°; C5-N6-S7-C8 90°; O4-C5-C10-O11 132°; hydrogen bond N6-H···O3 2.23 Å; hydrogen bond O12-H···O9 1.77 Å | 2.09 |
| 4 | C1-C2-O4-C5 178°; C2-O4-C5-N6 178°; O4-C5-N6-S7 -80°; C5-N6-S7-C8 -169°; O4-C5-C10-O11 -34° | 2.49 |
| 5 | C1-C2-O4-C5 178°; C2-O4-C5-N6 72°; O4-C5-N6-S7 29°; C5-N6-S7-C8 179°; O4-C5-C10-O11 97°; hydrogen bond O12-H···O9 1.70 Å | 4.89 |

## C[C@@H]1CNCN1P(C)C

| conformer | shape | relative energy (kcal/mol) |
| --- | --- | --- |
| 1 | C5-N6-P7-C8 44° | 0.00 |
| 2 | C5-N6-P7-C8 93° | 0.37 |
| 3 | C5-N6-P7-C8 130° | 1.30 |
| 4 | C5-N6-P7-C8 42° | 1.60 |
| 5 | C5-N6-P7-C8 65° | 2.55 |

## CC(=O)N[C@@H]1CCC[C@@H](C(F)(F)F)O1

| conformer | shape | relative energy (kcal/mol) |
| --- | --- | --- |
| 1 | C1-C2-N4-C5 17°; C2-N4-C5-C6 -167°; C8-C9-C10-F11 -61°; N4 on C5 equatorial; C10 on C9 axial | 0.00 |
| 2 | C1-C2-N4-C5 -176°; C2-N4-C5-C6 -83°; C8-C9-C10-F11 59°; N4 on C5 equatorial; C10 on C9 axial | 0.66 |
| 3 | C1-C2-N4-C5 167°; C2-N4-C5-C6 56°; C8-C9-C10-F11 -60°; N4 on C5 equatorial; C10 on C9 axial | 2.14 |
| 4 | C1-C2-N4-C5 17°; C2-N4-C5-C6 -166°; C8-C9-C10-F11 61° | 2.55 |
| 5 | C1-C2-N4-C5 -170°; C2-N4-C5-C6 -148°; C8-C9-C10-F11 -57° | 2.66 |

## CO[C@@H]1CC[C@@H](NC(C)=O)[C@@H]2C[C@H](O)N(CN)[C@H]21

| conformer | shape | relative energy (kcal/mol) |
| --- | --- | --- |
| 1 | C1-O2-C3-C4 -78°; C5-C6-N7-C8 65°; C6-N7-C8-C9 178°; C12-C13-O14-H36 160°; C13-N15-C16-N17 -83°; O2 on C3 equatorial; N7 on C6 equatorial; C12 on C11 equatorial; N15 on C18 equatorial | 0.00 |
| 2 | C1-O2-C3-C4 -82°; C5-C6-N7-C8 -144°; C6-N7-C8-C9 180°; C12-C13-O14-H36 -43°; C13-N15-C16-N17 55°; O2 on C3 equatorial; N7 on C6 equatorial; C12 on C11 equatorial; N15 on C18 equatorial | 1.08 |
| 3 | C1-O2-C3-C4 -79°; C5-C6-N7-C8 66°; C6-N7-C8-C9 178°; C12-C13-O14-H36 -44°; C13-N15-C16-N17 -81°; O2 on C3 equatorial; N7 on C6 equatorial; C12 on C11 equatorial; N15 on C18 equatorial | 1.13 |
| 4 | C1-O2-C3-C4 -79°; C5-C6-N7-C8 -81°; C6-N7-C8-C9 176°; C12-C13-O14-H36 59°; C13-N15-C16-N17 55°; O2 on C3 equatorial; N7 on C6 equatorial; C12 on C11 equatorial; N15 on C18 equatorial | 2.42 |
| 5 | C1-O2-C3-C4 -76°; C5-C6-N7-C8 -147°; C6-N7-C8-C9 -180°; C12-C13-O14-H36 -80°; C13-N15-C16-N17 -66°; O2 on C3 equatorial; N7 on C6 equatorial; C12 on C11 equatorial; N15 on C18 equatorial | 3.48 |

## CO[C@@H]1CC[C@@H](NC(C)=O)[C@H]2C[C@@H](O)N(CN)[C@@H]21

| conformer | shape | relative energy (kcal/mol) |
| --- | --- | --- |
| 1 | C1-O2-C3-C4 -164°; C5-C6-N7-C8 -78°; C6-N7-C8-C9 -176°; C12-C13-O14-H36 -72°; C13-N15-C16-N17 -163°; O2 on C3 axial; N7 on C6 axial; C12 on C11 equatorial; N15 on C18 equatorial | 0.00 |
| 2 | C1-O2-C3-C4 -154°; C5-C6-N7-C8 -143°; C6-N7-C8-C9 7°; C12-C13-O14-H36 81°; C13-N15-C16-N17 71°; O2 on C3 axial; N7 on C6 axial; C12 on C11 equatorial; N15 on C18 equatorial; hydrogen bond O14-H···N17 2.05 Å | 0.28 |
| 3 | C1-O2-C3-C4 -68°; C5-C6-N7-C8 66°; C6-N7-C8-C9 -178°; C12-C13-O14-H36 43°; C13-N15-C16-N17 -143°; hydrogen bond O14-H···O10 1.93 Å | 2.01 |
| 4 | C1-O2-C3-C4 -158°; C5-C6-N7-C8 46°; C6-N7-C8-C9 173°; C12-C13-O14-H36 -175°; C13-N15-C16-N17 -67°; O2 on C3 axial; N7 on C6 axial; C12 on C11 equatorial; N15 on C18 equatorial | 3.26 |
| 5 | C1-O2-C3-C4 -159°; C5-C6-N7-C8 51°; C6-N7-C8-C9 167°; C12-C13-O14-H36 150°; C13-N15-C16-N17 60°; hydrogen bond O14-H···N17 1.88 Å | 3.55 |

## CO[C@@H]1CC[C@H](NC(C)=O)[C@@H]2C[C@@H](O)N(CN)[C@H]21

| conformer | shape | relative energy (kcal/mol) |
| --- | --- | --- |
| 1 | C1-O2-C3-C4 -74°; C5-C6-N7-C8 79°; C6-N7-C8-C9 -178°; C12-C13-O14-H36 174°; C13-N15-C16-N17 65°; O2 on C3 equatorial; N7 on C6 axial; C12 on C11 equatorial; N15 on C18 equatorial; hydrogen bond O14-H···N17 2.26 Å | 0.00 |
| 2 | C1-O2-C3-C4 -75°; C5-C6-N7-C8 80°; C6-N7-C8-C9 179°; C12-C13-O14-H36 124°; C13-N15-C16-N17 -65°; O2 on C3 equatorial; N7 on C6 axial; C12 on C11 equatorial; N15 on C18 equatorial | 0.56 |
| 3 | C1-O2-C3-C4 -142°; C5-C6-N7-C8 145°; C6-N7-C8-C9 -176°; C12-C13-O14-H36 136°; C13-N15-C16-N17 71°; O2 on C3 equatorial; N7 on C6 axial; C12 on C11 equatorial; N15 on C18 equatorial | 0.99 |
| 4 | C1-O2-C3-C4 -73°; C5-C6-N7-C8 144°; C6-N7-C8-C9 -178°; C12-C13-O14-H36 135°; C13-N15-C16-N17 133°; O2 on C3 equatorial; N7 on C6 axial; C12 on C11 equatorial; N15 on C18 equatorial; hydrogen bond N17-H···O2 2.16 Å | 1.05 |
| 5 | C1-O2-C3-C4 -81°; C5-C6-N7-C8 78°; C6-N7-C8-C9 -177°; C12-C13-O14-H36 -85°; C13-N15-C16-N17 -76°; O2 on C3 equatorial; N7 on C6 axial; C12 on C11 equatorial; N15 on C18 equatorial | 2.37 |